Bonds broken and formed (calculated, isolated molecules, 298.15 K, bond dissociation enthalpies in kJ/mol, from a machine-learned potential, ±1.9 kJ/mol)

O=CCCCO + chloromethane (CCl) -> methane (C) + O=C(Cl)CCCO
Broken: H-C in O=CCCCO 373.8, C-Cl in chloromethane (CCl) 349.7
Formed: H-C in methane (C) 438.0, C-Cl in O=C(Cl)CCCO 355.0
ΔH = 723.5 - 793.0 = -69.5 kJ/mol